# Enthalpies of isomers (computed, isolated molecules, 298.15 K, from a machine-learned potential, ±0.9 kJ/mol)

## C12H12N2O

{"isomer": "Nc1ccc([C@H]2N[C@H]2c2ccco2)cc1", "relative_enthalpy_kj_per_mol": 0.0}
{"isomer": "Nc1ccc([C@H]2N[C@@H]2c2ccco2)cc1", "relative_enthalpy_kj_per_mol": 4.1}

## C6H8N2O

{"isomer": "N#CC/N=C/C=C/CO", "relative_enthalpy_kj_per_mol": 0.0}
{"isomer": "N#CC/N=C/C=C\\CO", "relative_enthalpy_kj_per_mol": 7.8}
{"isomer": "N#CC/N=C\\C=C\\CO", "relative_enthalpy_kj_per_mol": 8.1}
{"isomer": "N#CC/N=C\\C=C/CO", "relative_enthalpy_kj_per_mol": 19.6}